(Na2O)5 clusters (±0.05 eV), calculated

isomer	shape	neighbours per atom	relative energy (eV)
A	round	3.3	0.0
B	compact	3.2	0.2
C	compact	3.1	0.2
D	compact	2.9	0.3
E	round	3.3	0.3
F	long	2.9	0.4

Isomer A (Å):
15
Na10O5
Na      0.177      2.363     -1.929
Na      2.480      1.668     -0.517
Na      2.278     -0.836     -1.727
O       3.650      2.552      1.289
O       1.800      1.086     -2.666
Na      1.716      3.583      1.361
Na      2.554      3.245     -2.760
Na      5.203      1.804     -0.218
Na      4.082      0.917     -2.613
Na      6.230      3.969     -3.114
O       3.988     -0.104     -0.566
Na      3.673      4.131     -0.365
O       4.742      3.054     -2.089
O       1.463      3.741     -0.810
Na      3.818      0.384      1.565

Neighbours:
Na: 4 with 2 O, 4 with 3 O, 1 with 4 O, 1 with 1 O
O: 5 with 5 Na

Isomer B (Å):
atom,x,y,z
Na,2.281,-3.492,2.222
Na,4.565,-1.520,0.980
O,2.523,-1.316,1.818
Na,3.196,-4.321,5.566
O,1.840,-3.148,4.338
O,5.944,-1.829,2.598
Na,6.347,-3.145,4.277
Na,0.818,-1.624,3.198
O,3.994,0.117,4.825
Na,2.708,-1.607,5.752
Na,2.925,0.525,2.977
O,4.782,-2.895,5.816
Na,3.977,-1.978,3.721
Na,5.191,-0.873,6.392
Na,5.875,0.057,3.609

Neighbours:
Na: 8 with 2 O, 1 with 3 O, 1 with 5 O
O: 4 with 5 Na, 1 with 4 Na

Isomer C (Å):
Na (3.49, -0.07, 1.68); O (-0.64, -2.38, 1.97); Na (0.36, 2.34, 1.74); Na (-2.00, -0.71, 2.42); Na (-1.00, -2.08, -0.18); Na (1.06, -3.69, 1.51); O (2.15, 1.41, 0.93); O (0.34, -0.66, -1.24); O (-1.31, 1.00, 1.35); Na (1.09, -1.79, 3.21); Na (-1.31, 0.80, -0.77); O (2.50, -2.04, 1.53); Na (1.68, 1.15, -1.13); Na (2.18, -1.73, -0.62); Na (0.59, -0.29, 1.06)

Neighbours:
Na: 9 with 2 O, 1 with 5 O
O: 3 with 5 Na, 2 with 4 Na

(ZnCl2)4 clusters (from a machine-learned potential, ±0.05 eV)

isomer  shape    neighbours per atom  relative energy (eV)
A       long     2.3                  0.0
B       long     2.7                  0.2
C       long     2.7                  0.3
D       compact  2.5                  0.4
E       long     2.3                  0.5

Isomer A (Å):
Zn (3.52, -0.64, -1.60); Cl (-2.51, 3.38, 1.48); Cl (5.37, -1.40, -2.21); Cl (1.40, -1.39, -1.90); Zn (-4.64, 2.64, 1.18); Cl (-0.68, 1.92, -1.65); Zn (-1.92, 1.55, 0.24); Cl (-4.07, 0.83, -0.06); Cl (-0.45, 0.09, 1.20); Cl (-6.48, 3.38, 1.83); Zn (0.79, 0.45, -0.69); Cl (2.94, 1.19, -0.40)

Neighbours:
Cl: 6 with 2 Zn, 2 with 1 Zn
Zn: 2 with 3 Cl, 2 with 4 Cl

Isomer B (Å):
12
Zn4Cl8
Cl     -0.215      0.877      4.873
Cl     -0.006      2.284      1.283
Zn      0.483     -1.338     -2.526
Cl      1.035     -1.675     -4.535
Cl     -0.922     -0.943      1.340
Zn      1.279     -1.590      0.607
Zn     -0.472      0.786     -0.271
Cl     -1.444     -0.020     -2.082
Cl      2.251     -0.783      2.418
Cl      0.806     -3.085     -0.947
Cl      1.730      0.142     -1.002
Zn      0.323      0.537      2.861

Neighbours:
Cl: 4 with 2 Zn, 2 with 1 Zn, 2 with 3 Zn
Zn: 4 with 4 Cl

Isomer C (Å):
Cl 1.509 -0.403 -2.629
Cl -2.567 3.215 1.679
Zn -0.742 2.238 1.279
Cl 0.720 3.126 -0.317
Zn 0.194 -1.946 -1.453
Zn 1.366 1.115 -1.013
Cl 0.237 0.898 2.928
Cl 2.867 0.412 0.565
Cl 1.018 -2.640 0.625
Cl -1.111 -3.203 -2.530
Cl -0.776 0.099 -0.194
Zn 0.998 -0.572 1.443

Neighbours:
Cl: 5 with 2 Zn, 2 with 1 Zn, 1 with 4 Zn
Zn: 4 with 4 Cl